Tautomers, computed (gas phase, 298.15 K, ±0.4 kcal/mol):

tautomer A	tautomer B	ΔH (A to B) (kcal/mol)	ΔG (A to B) (kcal/mol)	B at equilibrium (%)
C=C(C)C(O)=CC(=O)O	C=C(C)C(=O)CC(=O)O	3.1	2.2	2
C=C(C)C(=O)C=C(O)O	C=C(C)C(=O)CC(=O)O	-5.0	-5.7	>99
COC(O)=CCCC#N	COC(=O)CCCC#N	-25.2	-25.0	>99
C=CCNC(O)=CS	C=CCNC(=O)CS	-20.4	-20.8	>99
C=CCN=C(O)CS	C=CCNC(=O)CS	-14.3	-14.9	>99
C=CCNC(O)C=S	C=CCNC(=O)CS	-30.0	-30.8	>99